## Calculated geometry and vibrations (gas phase, Å, at the energy minimum)

### C#C/C=C\OCC(=C)C(C)(C)C, C11H16O

28
C#C/C=C\OCC(=C)C(C)(C)C C11H16O
C -0.6266 1.6828 -0.1529
H -0.4317 -1.3928 0.0236
H -2.9489 -0.6922 2.7442
C 2.7537 -0.1989 -0.5403
C -2.7347 -0.5664 1.6937
H -0.7043 1.9650 -1.2001
H -0.3114 -0.0812 -2.1169
C 0.6534 -1.3598 0.0881
H 1.1639 -0.9325 -2.5598
H 3.0704 -1.0601 -1.1288
H 2.4925 1.5290 1.3065
C -3.7427 -2.3001 -0.0057
H 0.9405 -1.4063 1.1390
H -1.5370 1.1387 2.0667
C -3.2809 -1.4961 0.7688
C 0.7747 -0.0594 -2.0357
H 1.0508 -2.2437 -0.4139
H 3.1257 -0.3418 0.4740
H 3.2212 0.6931 -0.9577
O -1.6730 0.7263 0.0403
H -0.8261 2.5670 0.4570
H 1.1478 0.8321 -2.5429
H 1.0771 2.6766 1.5665
C 0.7449 1.1448 0.1624
C -1.9592 0.4648 1.3304
C 1.2291 -0.0991 -0.5736
C 1.4803 1.8100 1.0590
H -4.1496 -3.0000 -0.6919

Frequencies (harmonic, cm-1): 31, 37, 65, 93, 115, 210, 223, 257, 278, 301, 309, 315, 335, 367, 369, 410, 423, 470, 494, 559, 604, 647, 656, 692, 733, 740, 774, 867, 915, 927, 937, 948, 954, 963, 978, 1018, 1052, 1054, 1075, 1139, 1216, 1244, 1255, 1260, 1321, 1340, 1389, 1398, 1399, 1426, 1432, 1461, 1486, 1493, 1498, 1509, 1512, 1517, 1534, 1682, 1686, 2159, 3027, 3030, 3034, 3039, 3101, 3102, 3110, 3113, 3116, 3121, 3141, 3149, 3167, 3211, 3242, 3464
Zero-point energy: 632 kJ/mol
Entropy at 298.15 K (vibrations below 60 cm^-1 counted as 60): 479.7 J/(mol K)
Rotational constants (GHz): 1.485, 0.583, 0.505

### C#C/C=C\OCC(=C)CO, C8H10O2

20
C#C/C=C\OCC(=C)CO C8H10O2
H 1.8546 -1.8656 -2.0528
C -1.5019 0.1634 0.4533
C -2.6978 -0.4235 0.4271
H -3.3729 -0.2922 -0.4077
C 3.5331 -0.2165 0.2526
C -1.0557 1.0932 -0.6354
C 2.6950 -0.5589 -0.5476
H 0.8908 1.2385 1.2906
H -1.0793 2.1236 -0.2895
C -0.5034 -0.0676 1.5596
C 1.6917 -0.9754 -1.4649
H 0.2099 -0.8354 1.2460
H -0.2423 -0.6517 -2.2838
H -1.0197 -0.4330 2.4452
O 0.3158 0.8593 -0.9746
H 4.2758 0.0841 0.9488
C 0.5416 -0.3062 -1.6190
O 0.1843 1.1145 1.9305
H -3.0330 -1.0479 1.2440
H -1.6866 0.9973 -1.5223

Frequencies (harmonic, cm-1): 29, 51, 86, 117, 126, 218, 261, 288, 332, 376, 392, 417, 527, 548, 587, 611, 660, 698, 752, 760, 849, 917, 927, 932, 966, 992, 1022, 1066, 1088, 1136, 1224, 1243, 1310, 1334, 1382, 1386, 1414, 1426, 1465, 1496, 1498, 1680, 1706, 2158, 3025, 3042, 3105, 3125, 3142, 3160, 3214, 3230, 3462, 3811
Zero-point energy: 423 kJ/mol
Entropy at 298.15 K (vibrations below 60 cm^-1 counted as 60): 431.4 J/(mol K)
Rotational constants (GHz): 2.027, 0.943, 0.767

### C#C/C=C/OCC(=C)N, C7H9NO

18
C#C/C=C/OCC(=C)N C7H9NO
H 0.1293 2.5352 -0.2449
O -0.2598 0.6984 0.4708
C -0.1869 -2.3835 2.0763
H 0.8207 -2.6682 1.8195
C -0.8011 -1.4012 1.4088
H 2.2443 3.5601 -4.0026
H -2.2582 -0.0144 1.4622
C 0.9003 1.1011 -1.5997
C -0.1349 -0.7083 0.2645
H -2.5129 -1.3039 2.4826
C 1.4112 2.0627 -2.5156
N -2.1216 -1.0026 1.6053
C 0.2674 1.4902 -0.4813
H -0.6837 -2.9259 2.8679
H 1.0417 0.0581 -1.8395
H 0.9180 -0.9852 0.2107
H -0.6291 -0.9699 -0.6758
C 1.8554 2.8574 -3.3092

Frequencies (harmonic, cm-1): 49, 89, 100, 147, 200, 239, 285, 363, 416, 457, 475, 484, 562, 589, 653, 667, 674, 750, 808, 832, 920, 958, 982, 1005, 1049, 1062, 1158, 1234, 1265, 1313, 1352, 1375, 1425, 1464, 1505, 1656, 1676, 1721, 2163, 3022, 3094, 3162, 3207, 3213, 3258, 3466, 3557, 3659
Zero-point energy: 381 kJ/mol
Entropy at 298.15 K (vibrations below 60 cm^-1 counted as 60): 406.7 J/(mol K)
Rotational constants (GHz): 6.357, 0.602, 0.569

### C#C/C=C\OCC(=C)N, C7H9NO

18
C#C/C=C\OCC(=C)N C7H9NO
O -0.4380 0.8480 -0.6092
H 2.0776 -0.2555 2.8645
H 0.8687 1.1422 2.9862
H -1.6807 0.2836 0.9528
C -1.6989 -1.1826 -2.1339
C 1.4121 0.4403 2.3737
H 2.3829 -1.1639 0.5563
H 1.4707 -0.5389 -0.6937
C 0.4053 1.4753 0.3608
H -1.1575 -1.7259 -4.2698
C 1.2845 0.4695 1.0419
N 1.9848 -0.3341 0.1496
C -1.4165 0.0827 -0.0788
C -1.4097 -1.4762 -3.2696
H 1.0048 2.1813 -0.2098
C -2.0439 -0.8610 -0.7934
H -2.8512 -1.4002 -0.3216
H -0.1948 2.0156 1.0939

Frequencies (harmonic, cm-1): 15, 62, 85, 119, 260, 274, 328, 372, 393, 427, 452, 556, 606, 626, 656, 661, 736, 747, 760, 825, 885, 916, 928, 992, 1023, 1075, 1136, 1152, 1251, 1312, 1373, 1406, 1430, 1460, 1498, 1655, 1686, 1714, 2158, 3058, 3126, 3160, 3168, 3212, 3255, 3463, 3552, 3658
Zero-point energy: 381 kJ/mol
Entropy at 298.15 K (vibrations below 60 cm^-1 counted as 60): 408.3 J/(mol K)
Rotational constants (GHz): 3.338, 0.871, 0.802

### C#C/C=C/OCC(=C)OC, C8H10O2

20
C#C/C=C/OCC(=C)OC C8H10O2
O 1.7853 -0.0929 -0.9823
H 1.2751 -2.0217 -1.1722
C 0.7813 -1.0863 -0.9159
H -2.0047 -1.3434 2.0012
H 0.0039 -0.8987 -1.6594
C -0.1512 3.0329 -1.2736
H -2.5024 -2.8810 1.2548
C 1.3769 1.1868 -1.1134
H 1.5382 -0.0918 1.4988
H -0.6234 5.2358 -1.5441
O -0.9681 -1.9762 0.3244
H 0.1648 -0.7997 2.5215
C 0.1482 -1.2134 0.4428
C 0.1166 1.6466 -1.0999
H -1.0088 -2.8016 2.2228
C 0.6370 -0.6790 1.5609
C -0.4071 4.2048 -1.4175
H 2.2195 1.8506 -1.2405
C -1.6550 -2.2623 1.5288
H -0.7260 0.9906 -0.9371

Frequencies (harmonic, cm-1): 28, 67, 122, 130, 161, 190, 260, 287, 302, 357, 409, 473, 497, 504, 581, 584, 625, 664, 739, 810, 832, 891, 942, 959, 1004, 1035, 1077, 1108, 1186, 1223, 1229, 1284, 1311, 1332, 1358, 1418, 1431, 1486, 1502, 1504, 1519, 1677, 1713, 2160, 3028, 3049, 3098, 3113, 3163, 3190, 3200, 3215, 3284, 3466
Zero-point energy: 423 kJ/mol
Entropy at 298.15 K (vibrations below 60 cm^-1 counted as 60): 428.7 J/(mol K)
Rotational constants (GHz): 2.324, 0.668, 0.584

### C#C/C=C/OCC(=C)OC(C)=O, C9H10O3

22
C#C/C=C/OCC(=C)OC(C)=O C9H10O3
H 2.6125 1.2370 -0.1468
C -2.6821 2.0985 -0.7679
C -3.5213 2.9624 -0.6754
H -4.2584 3.7217 -0.5987
H -0.6592 -1.2773 -0.5046
O -0.3215 -0.2915 -2.2897
H 2.5399 -1.4611 3.1082
H 1.7873 -2.9100 2.4607
C -1.2481 0.6652 -2.0423
C 0.9464 -1.0862 1.7590
C 1.2455 -0.3158 -0.4343
H 1.4804 1.3761 -1.6211
H 0.5626 -1.9528 -1.5930
C 0.1584 -1.0273 -1.1838
O 1.7302 -1.0598 0.6483
C 1.8163 0.8336 -0.7525
C -1.6880 1.0824 -0.8461
H -1.6168 1.0864 -2.9658
H 0.9306 -1.9478 3.6943
C 1.5868 -1.9081 2.8330
H -1.2961 0.6866 0.0815
O -0.1054 -0.5121 1.8370

Frequencies (harmonic, cm-1): 45, 52, 68, 88, 96, 135, 156, 185, 221, 284, 306, 353, 423, 470, 472, 487, 537, 588, 602, 610, 661, 666, 744, 839, 870, 905, 921, 964, 980, 1005, 1037, 1048, 1073, 1083, 1204, 1244, 1269, 1308, 1339, 1357, 1411, 1418, 1423, 1480, 1487, 1503, 1676, 1736, 1810, 2160, 3049, 3069, 3103, 3144, 3179, 3186, 3187, 3215, 3281, 3466
Zero-point energy: 447 kJ/mol
Entropy at 298.15 K (vibrations below 60 cm^-1 counted as 60): 476.7 J/(mol K)
Rotational constants (GHz): 1.498, 0.531, 0.443